Calculated conformers (isolated molecules, atoms numbered as in the SMILES, hydrogens last, ±0.004 eV):

**C=CN(C(C)=O)[C@]1(C(=O)O[C@H]2CC[C@@H](Cl)C2)CCNC1**

| conformer | shape | ΔE (eV) |
| --- | --- | --- |
| 1 | C1-C2-N3-C4 -117°; C2-N3-C4-C5 -13°; C2-N3-C7-C8 -97°; N3-C7-C8-O9 27°; C7-C8-O10-C11 -175° | 0.000 |
| 2 | C1-C2-N3-C4 -81°; C2-N3-C4-C5 20°; C2-N3-C7-C8 89°; N3-C7-C8-O9 -18°; C7-C8-O10-C11 -173° | 0.011 |
| 3 | C1-C2-N3-C4 114°; C2-N3-C4-C5 13°; C2-N3-C7-C8 104°; N3-C7-C8-O9 -43°; C7-C8-O10-C11 179° | 0.034 |
| 4 | C1-C2-N3-C4 143°; C2-N3-C4-C5 12°; C2-N3-C7-C8 -140°; N3-C7-C8-O9 42°; C7-C8-O10-C11 -174° | 0.063 |
| 5 | C1-C2-N3-C4 -145°; C2-N3-C4-C5 -24°; C2-N3-C7-C8 -72°; N3-C7-C8-O9 161°; C7-C8-O10-C11 -178° | 0.103 |

**C=CN(C(C)=O)[C@]1(C(=O)O[C@@H]2CC[C@H](Cl)C2)CCNC1**

| conformer | shape | ΔE (eV) |
| --- | --- | --- |
| 1 | C1-C2-N3-C4 145°; C2-N3-C4-C5 13°; C2-N3-C7-C8 -149°; N3-C7-C8-O9 -143°; C7-C8-O10-C11 179° | 0.000 |
| 2 | C1-C2-N3-C4 -123°; C2-N3-C4-C5 -13°; C2-N3-C7-C8 -103°; N3-C7-C8-O9 -154°; C7-C8-O10-C11 -175° | 0.021 |
| 3 | C1-C2-N3-C4 -125°; C2-N3-C4-C5 -14°; C2-N3-C7-C8 -103°; N3-C7-C8-O9 -153°; C7-C8-O10-C11 -175° | 0.051 |
| 4 | C1-C2-N3-C4 -50°; C2-N3-C4-C5 -4°; C2-N3-C7-C8 -127°; N3-C7-C8-O9 -149°; C7-C8-O10-C11 -179° | 0.089 |
| 5 | C1-C2-N3-C4 122°; C2-N3-C4-C5 15°; C2-N3-C7-C8 94°; N3-C7-C8-O9 -20°; C7-C8-O10-C11 175° | 0.123 |

**N/C=C/C=C/CN**

| conformer | shape | ΔE (eV) |
| --- | --- | --- |
| 1 | H8-N1-C2-C3 18°; C2-C3-C4-C5 -180°; C4-C5-C6-N7 -115°; C5-C6-N7-H16 -63° | 0.000 |
| 2 | H8-N1-C2-C3 -19°; C2-C3-C4-C5 180°; C4-C5-C6-N7 -123°; C5-C6-N7-H16 64° | 0.001 |
| 3 | H8-N1-C2-C3 150°; C2-C3-C4-C5 -180°; C4-C5-C6-N7 0°; C5-C6-N7-H16 -59° | 0.013 |
| 4 | H8-N1-C2-C3 151°; C2-C3-C4-C5 -179°; C4-C5-C6-N7 118°; C5-C6-N7-H16 55° | 0.070 |
| 5 | H8-N1-C2-C3 146°; C2-C3-C4-C5 -32°; C4-C5-C6-N7 125°; C5-C6-N7-H16 177° | 0.119 |

**N/C=C/C=C\CN**

| conformer | shape | ΔE (eV) |
| --- | --- | --- |
| 1 | H8-N1-C2-C3 -19°; C2-C3-C4-C5 180°; C4-C5-C6-N7 -111°; C5-C6-N7-H16 -62° | 0.000 |
| 2 | H8-N1-C2-C3 151°; C2-C3-C4-C5 -176°; C4-C5-C6-N7 -69°; C5-C6-N7-H16 -169° | 0.043 |
| 3 | H8-N1-C2-C3 -18°; C2-C3-C4-C5 -180°; C4-C5-C6-N7 -129°; C5-C6-N7-H16 -173° | 0.068 |

**N/C=C\C=C\CN**

| conformer | shape | ΔE (eV) |
| --- | --- | --- |
| 1 | H8-N1-C2-C3 22°; C2-C3-C4-C5 -179°; C4-C5-C6-N7 117°; C5-C6-N7-H16 -52° | 0.000 |
| 2 | H8-N1-C2-C3 -154°; C2-C3-C4-C5 179°; C4-C5-C6-N7 -7°; C5-C6-N7-H16 176° | 0.007 |
| 3 | H8-N1-C2-C3 -23°; C2-C3-C4-C5 177°; C4-C5-C6-N7 -2°; C5-C6-N7-H16 59° | 0.011 |
| 4 | H8-N1-C2-C3 -154°; C2-C3-C4-C5 -28°; C4-C5-C6-N7 -122°; C5-C6-N7-H16 68° | 0.036 |
| 5 | H8-N1-C2-C3 155°; C2-C3-C4-C5 -179°; C4-C5-C6-N7 -118°; C5-C6-N7-H16 -56° | 0.069 |

**C#C[C@H]1CC[C@@H]2CC[C@H]2[C@H]1NS(=O)(=O)c1nccnn1**

| conformer | shape | ΔE (eV) |
| --- | --- | --- |
| 1 | C9-C10-N11-S12 -107°; C10-N11-S12-O13 178°; N11-S12-C15-N16 87°; C2 on C3 equatorial; C7 on C6 equatorial; C8 on C9 equatorial; N11 on C10 axial | 0.000 |
| 2 | C9-C10-N11-S12 -108°; C10-N11-S12-O13 178°; N11-S12-C15-N16 -97°; C2 on C3 equatorial; C7 on C6 equatorial; C8 on C9 equatorial; N11 on C10 axial | 0.010 |
| 3 | C9-C10-N11-S12 -153°; C10-N11-S12-O13 156°; N11-S12-C15-N16 151°; C2 on C3 equatorial; C7 on C6 equatorial; C8 on C9 equatorial; N11 on C10 axial | 0.019 |
| 4 | C9-C10-N11-S12 -121°; C10-N11-S12-O13 -171°; N11-S12-C15-N16 125°; C2 on C3 equatorial; C7 on C6 equatorial; C8 on C9 equatorial; N11 on C10 axial | 0.091 |